**Conformers (computed, isolated molecules, atoms numbered as in the SMILES, hydrogens last, from a machine-learned potential, ±0.4 kJ/mol)**

**C=C(CO)CO/C=C/S**

conformer: shape | ΔE (kJ/mol)
- 1: C1-C2-C3-O4 -105°; C2-C3-O4-H14 -51°; C1-C2-C5-O6 131°; C2-C5-O6-C7 178°; C5-O6-C7-C8 0° | 0.00
- 2: C1-C2-C3-O4 118°; C2-C3-O4-H14 -62°; C1-C2-C5-O6 -1°; C2-C5-O6-C7 180°; C5-O6-C7-C8 0° | 7.80
- 3: C1-C2-C3-O4 3°; C2-C3-O4-H14 -172°; C1-C2-C5-O6 125°; C2-C5-O6-C7 179°; C5-O6-C7-C8 0° | 10.65

**C=C(CO)CO/C=C\S**

- 1: C1-C2-C3-O4 -6°; C2-C3-O4-H14 168°; C1-C2-C5-O6 -131°; C2-C5-O6-C7 65°; C5-O6-C7-C8 -156° | 0.00
- 2: C1-C2-C3-O4 -7°; C2-C3-O4-H14 -64°; C1-C2-C5-O6 -130°; C2-C5-O6-C7 66°; C5-O6-C7-C8 -158° | 0.02
- 3: C1-C2-C3-O4 -8°; C2-C3-O4-H14 -65°; C1-C2-C5-O6 -132°; C2-C5-O6-C7 67°; C5-O6-C7-C8 -162° | 0.04
- 4: C1-C2-C3-O4 106°; C2-C3-O4-H14 53°; C1-C2-C5-O6 -128°; C2-C5-O6-C7 -170°; C5-O6-C7-C8 -158° | 0.99
- 5: C1-C2-C3-O4 5°; C2-C3-O4-H14 69°; C1-C2-C5-O6 -121°; C2-C5-O6-C7 -176°; C5-O6-C7-C8 -173° | 3.39

**COC(CC(C)C)(OC)Oc1ccccc1**

- 1: C1-O2-C3-C4 -179°; O2-C3-C4-C5 -69°; C3-C4-C5-C6 -160°; O2-C3-O8-C9 179°; O2-C3-O10-C11 -71° | 0.00
- 2: C1-O2-C3-C4 63°; O2-C3-C4-C5 -172°; C3-C4-C5-C6 -65°; O2-C3-O8-C9 -59°; O2-C3-O10-C11 -67° | 3.93
- 3: C1-O2-C3-C4 58°; O2-C3-C4-C5 48°; C3-C4-C5-C6 67°; O2-C3-O8-C9 24°; O2-C3-O10-C11 -74° | 7.59
- 4: C1-O2-C3-C4 -71°; O2-C3-C4-C5 -50°; C3-C4-C5-C6 -54°; O2-C3-O8-C9 63°; O2-C3-O10-C11 -180° | 9.90
- 5: C1-O2-C3-C4 -177°; O2-C3-C4-C5 47°; C3-C4-C5-C6 -176°; O2-C3-O8-C9 107°; O2-C3-O10-C11 62° | 11.88